**Bond dissociation enthalpies (computed, gas phase, 298.15 K, ±0.02 eV)**

CCC1CC(CO)OC1=O:

bond	radicals formed	bond dissociation enthalpy (eV)
C-C	ethyl radical ([CH2]C) + O=C1[CH]CC(CO)O1	3.653
C-C	CCC1C[CH]OC1=O + [CH2]O	3.796
C-C	methyl radical ([CH3]) + [CH2]C1CC(CO)OC1=O	3.926
C-H	CC[C]1CC(CO)OC1=O + hydrogen atom ([H])	3.953
C-H	CCC1CC([CH]O)OC1=O + hydrogen atom ([H])	4.165
C-O	[CH2]C1CC(CC)C(=O)O1 + hydroxyl radical ([OH])	4.178
C-H	CCC1C[C](CO)OC1=O + hydrogen atom ([H])	4.207
C-H	C[CH]C1CC(CO)OC1=O + hydrogen atom ([H])	4.296
C-H	CCC1[CH]C(CO)OC1=O + hydrogen atom ([H])	4.336
C-H	[CH2]CC1CC(CO)OC1=O + hydrogen atom ([H])	4.415
O-H	CCC1CC(C[O])OC1=O + hydrogen atom ([H])	4.662

CCC1CC(Cc2ccccc2)C(=O)O1:

bond	radicals formed	bond dissociation enthalpy (eV)
C-C	CCC1C[CH]C(=O)O1 + benzyl radical ([CH2]c1ccccc1)	3.206
C-C	ethyl radical ([CH2]C) + O=C1O[CH]CC1Cc1ccccc1	3.888
C-H	CCC1CC([CH]c2ccccc2)C(=O)O1 + hydrogen atom ([H])	3.952
C-C	methyl radical ([CH3]) + [CH2]C1CC(Cc2ccccc2)C(=O)O1	3.959
C-H	CCC1C[C](Cc2ccccc2)C(=O)O1 + hydrogen atom ([H])	3.968
C-H	CC[C]1CC(Cc2ccccc2)C(=O)O1 + hydrogen atom ([H])	4.177
C-H	CCC1[CH]C(Cc2ccccc2)C(=O)O1 + hydrogen atom ([H])	4.255
C-H	C[CH]C1CC(Cc2ccccc2)C(=O)O1 + hydrogen atom ([H])	4.328
C-H	[CH2]CC1CC(Cc2ccccc2)C(=O)O1 + hydrogen atom ([H])	4.417
C-C	[CH2]C1CC(CC)OC1=O + phenyl radical ([c]1ccccc1)	4.531
C-H	CCC1CC(Cc2[c]cccc2)C(=O)O1 + hydrogen atom ([H])	4.866
C-H	CCC1CC(Cc2c[c]ccc2)C(=O)O1 + hydrogen atom ([H])	4.877
C-H	CCC1CC(Cc2cc[c]cc2)C(=O)O1 + hydrogen atom ([H])	4.892

CCC1CC(Cc2ccccc2)OC1=O:

bond	radicals formed	bond dissociation enthalpy (eV)
C-C	CCC1C[CH]OC1=O + benzyl radical ([CH2]c1ccccc1)	3.388
C-C	ethyl radical ([CH2]C) + O=C1[CH]CC(Cc2ccccc2)O1	3.651
C-H	CC[C]1CC(Cc2ccccc2)OC1=O + hydrogen atom ([H])	3.895
C-C	methyl radical ([CH3]) + [CH2]C1CC(Cc2ccccc2)OC1=O	3.915
C-H	CCC1CC([CH]c2ccccc2)OC1=O + hydrogen atom ([H])	3.957
C-H	CCC1C[C](Cc2ccccc2)OC1=O + hydrogen atom ([H])	4.159
C-H	C[CH]C1CC(Cc2ccccc2)OC1=O + hydrogen atom ([H])	4.262
C-H	CCC1[CH]C(Cc2ccccc2)OC1=O + hydrogen atom ([H])	4.271
C-H	[CH2]CC1CC(Cc2ccccc2)OC1=O + hydrogen atom ([H])	4.379
C-C	[CH2]C1CC(CC)C(=O)O1 + phenyl radical ([c]1ccccc1)	4.536
C-H	CCC1CC(Cc2[c]cccc2)OC1=O + hydrogen atom ([H])	4.842
C-H	CCC1CC(Cc2c[c]ccc2)OC1=O + hydrogen atom ([H])	4.882
C-H	CCC1CC(Cc2cc[c]cc2)OC1=O + hydrogen atom ([H])	4.898

CCC1CC(N(C)C)C(=O)O1:

bond	radicals formed	bond dissociation enthalpy (eV)
C-N	CCC1C[CH]C(=O)O1 + C[N]C	3.176
C-N	CCC1CC([N]C)C(=O)O1 + methyl radical ([CH3])	3.337
C-H	CCC1C[C](N(C)C)C(=O)O1 + hydrogen atom ([H])	3.483
C-C	ethyl radical ([CH2]C) + CN(C)C1C[CH]OC1=O	3.874
C-C	methyl radical ([CH3]) + [CH2]C1CC(N(C)C)C(=O)O1	3.959
C-H	[CH2]N(C)C1CC(CC)OC1=O + hydrogen atom ([H])	4.050
C-H	CC[C]1CC(N(C)C)C(=O)O1 + hydrogen atom ([H])	4.176
C-H	CCC1[CH]C(N(C)C)C(=O)O1 + hydrogen atom ([H])	4.293
C-H	C[CH]C1CC(N(C)C)C(=O)O1 + hydrogen atom ([H])	4.331
C-H	[CH2]CC1CC(N(C)C)C(=O)O1 + hydrogen atom ([H])	4.418

CCC1CC(N(C)C)OC1=O:

bond	radicals formed	bond dissociation enthalpy (eV)
C-N	CCC1CC([N]C)OC1=O + methyl radical ([CH3])	3.504
C-N	CCC1C[CH]OC1=O + C[N]C	3.596
C-C	ethyl radical ([CH2]C) + CN(C)C1C[CH]C(=O)O1	3.618
C-H	CC[C]1CC(N(C)C)OC1=O + hydrogen atom ([H])	3.919
C-C	methyl radical ([CH3]) + [CH2]C1CC(N(C)C)OC1=O	3.920
C-H	CCC1C[C](N(C)C)OC1=O + hydrogen atom ([H])	4.069
C-H	[CH2]N(C)C1CC(CC)C(=O)O1 + hydrogen atom ([H])	4.140
C-H	CCC1[CH]C(N(C)C)OC1=O + hydrogen atom ([H])	4.265
C-H	C[CH]C1CC(N(C)C)OC1=O + hydrogen atom ([H])	4.276
C-H	[CH2]CC1CC(N(C)C)OC1=O + hydrogen atom ([H])	4.389

CCC1CC(N)OC1=O:

bond	radicals formed	bond dissociation enthalpy (eV)
C-C	ethyl radical ([CH2]C) + NC1C[CH]C(=O)O1	3.672
C-C	methyl radical ([CH3]) + [CH2]C1CC(N)OC1=O	3.919
C-N	CCC1C[CH]OC1=O + amino radical ([NH2])	3.977
C-H	CC[C]1CC(N)OC1=O + hydrogen atom ([H])	3.979
C-H	CCC1C[C](N)OC1=O + hydrogen atom ([H])	4.174
C-H	C[CH]C1CC(N)OC1=O + hydrogen atom ([H])	4.296
C-H	CCC1[CH]C(N)OC1=O + hydrogen atom ([H])	4.322
C-H	[CH2]CC1CC(N)OC1=O + hydrogen atom ([H])	4.403
N-H	CCC1CC([NH])OC1=O + hydrogen atom ([H])	4.506

CCC1CC(NC(C)=O)C(=O)O1:

bond	radicals formed	bond dissociation enthalpy (eV)
C-H	CCC1C[C](NC(C)=O)C(=O)O1 + hydrogen atom ([H])	3.675
C-C	CCC1CC(N[C]=O)C(=O)O1 + methyl radical ([CH3])	3.889
C-C	ethyl radical ([CH2]C) + CC(=O)NC1C[CH]OC1=O	3.924
C-C	methyl radical ([CH3]) + [CH2]C1CC(NC(C)=O)C(=O)O1	3.961
C-N	CCC1C[CH]C(=O)O1 + CC([NH])=O	3.987
C-H	CC[C]1CC(NC(C)=O)C(=O)O1 + hydrogen atom ([H])	4.214
C-N	CCC1CC([NH])C(=O)O1 + acetyl radical (C[C]=O)	4.227
C-H	[CH2]C(=O)NC1CC(CC)OC1=O + hydrogen atom ([H])	4.267
C-H	C[CH]C1CC(NC(C)=O)C(=O)O1 + hydrogen atom ([H])	4.329
C-H	CCC1[CH]C(NC(C)=O)C(=O)O1 + hydrogen atom ([H])	4.411
C-H	[CH2]CC1CC(NC(C)=O)C(=O)O1 + hydrogen atom ([H])	4.422
N-H	CCC1CC([N]C(C)=O)C(=O)O1 + hydrogen atom ([H])	4.691

CCC1CC(NC(C)=O)OC1=O:

bond	radicals formed	bond dissociation enthalpy (eV)
C-C	ethyl radical ([CH2]C) + CC(=O)NC1C[CH]C(=O)O1	3.647
C-C	CCC1CC(N[C]=O)OC1=O + methyl radical ([CH3])	3.865
C-C	methyl radical ([CH3]) + [CH2]C1CC(NC(C)=O)OC1=O	3.907
C-H	CC[C]1CC(NC(C)=O)OC1=O + hydrogen atom ([H])	3.943
C-H	CCC1C[C](NC(C)=O)OC1=O + hydrogen atom ([H])	4.097
C-N	CCC1CC([NH])OC1=O + acetyl radical (C[C]=O)	4.119
C-N	CCC1C[CH]OC1=O + CC([NH])=O	4.177
C-H	C[CH]C1CC(NC(C)=O)OC1=O + hydrogen atom ([H])	4.293
C-H	CCC1[CH]C(NC(C)=O)OC1=O + hydrogen atom ([H])	4.294
C-H	[CH2]C(=O)NC1CC(CC)C(=O)O1 + hydrogen atom ([H])	4.297
C-H	[CH2]CC1CC(NC(C)=O)OC1=O + hydrogen atom ([H])	4.398
N-H	CCC1CC([N]C(C)=O)OC1=O + hydrogen atom ([H])	4.716